Computed tautomeric equilibria (gas phase, 298.15 K, ±1.2 to 3 kJ/mol):

{"tautomer_a": "O=C(O)C1CCC1C1CC1", "tautomer_b": "OC(O)=C1CCC1C1CC1", "delta_h_a_to_b_kj_per_mol": 110.5, "delta_g_a_to_b_kj_per_mol": 110.2}
{"tautomer_a": "O=C(O)C1CCC1C1CCC1", "tautomer_b": "OC(O)=C1CCC1C1CCC1", "delta_h_a_to_b_kj_per_mol": 117.5, "delta_g_a_to_b_kj_per_mol": 113.4}
{"tautomer_a": "O=C(O)C1CCC1CO", "tautomer_b": "OCC1CCC1=C(O)O", "delta_h_a_to_b_kj_per_mol": 98.0, "delta_g_a_to_b_kj_per_mol": 96.4}
{"tautomer_a": "O=C(O)C1CCC1S", "tautomer_b": "OC(O)=C1CCC1S", "delta_h_a_to_b_kj_per_mol": 99.2, "delta_g_a_to_b_kj_per_mol": 99.3}
{"tautomer_a": "O=C(O)CC1CCC1c1ccc(Cl)cc1", "tautomer_b": "OC(O)=CC1CCC1c1ccc(Cl)cc1", "delta_h_a_to_b_kj_per_mol": 102.1, "delta_g_a_to_b_kj_per_mol": 101.8}
{"tautomer_a": "formylcyclobutane (O=CC1CCC1)", "tautomer_b": "OC=C1CCC1", "delta_h_a_to_b_kj_per_mol": 40.5, "delta_g_a_to_b_kj_per_mol": 39.7}
{"tautomer_a": "O=CC1CCC1C(F)F", "tautomer_b": "OC=C1CCC1C(F)F", "delta_h_a_to_b_kj_per_mol": 35.4, "delta_g_a_to_b_kj_per_mol": 37.3}
{"tautomer_a": "O=CC1CCC1c1ccc(C(F)(F)F)cc1", "tautomer_b": "OC=C1CCC1c1ccc(C(F)(F)F)cc1", "delta_h_a_to_b_kj_per_mol": 35.3, "delta_g_a_to_b_kj_per_mol": 36.7}
{"tautomer_a": "nitrocyclobutane (O=[N+]([O-])C1CCC1)", "tautomer_b": "[O-][N+](O)=C1CCC1", "delta_h_a_to_b_kj_per_mol": 57.8, "delta_g_a_to_b_kj_per_mol": 54.5}
{"tautomer_a": "O=[N+]([O-])C1CCC1CO", "tautomer_b": "[O-][N+](O)=C1CCC1CO", "delta_h_a_to_b_kj_per_mol": 50.7, "delta_g_a_to_b_kj_per_mol": 49.5}
{"tautomer_a": "C#CC1CCC(C=O)C1", "tautomer_b": "C#CC1CCC(=CO)C1", "delta_h_a_to_b_kj_per_mol": 28.9, "delta_g_a_to_b_kj_per_mol": 28.6}
{"tautomer_a": "C#CCC1CCC(C=O)C1", "tautomer_b": "C#CCC1CCC(=CO)C1", "delta_h_a_to_b_kj_per_mol": 29.1, "delta_g_a_to_b_kj_per_mol": 29.8}